Computed isomers of C7H11ClO (isolated molecules, 298.15 K, from a machine-learned potential, ±0.008 eV)

isomer	ΔH relative to the lowest isomer listed (eV)
O/C(=C\Cl)CC1CCC1	0.000
O/C(=C/Cl)CC1CCC1	0.188